Distorted molecules: calculated positions (nm), relaxed positions (nm), forces (kJ/mol/nm, ±9) and work on the way back, half of force times distance (kJ/mol); atoms in the order of the SMILES, hydrogens last

## NC(=O)CCC(=O)CO

atom x y z x0 y0 z0 Fx Fy Fz work
N1 0.0387 0.2396 0.1831 0.0387 0.2396 0.1831 -56 35 -4 0.0
C2 -0.0115 0.1343 0.1135 -0.0115 0.1343 0.1135 241 63 -27 0.0
O3 -0.1074 0.1446 0.0394 -0.1074 0.1446 0.0394 -4 -48 7 0.0
C4 0.0582 0.0017 0.1374 0.0582 0.0017 0.1374 3100 292 -714 0.0
C5 -0.0033 -0.1062 0.0504 -0.0033 -0.1062 0.0504 250 24 -8 0.0
C6 0.0198 -0.0781 -0.0960 0.0198 -0.0781 -0.0960 70 37 -59 0.0
O7 0.1227 -0.0282 -0.1367 0.1227 -0.0282 -0.1367 -57 -38 -19 0.0
C8 -0.0890 -0.1160 -0.1928 -0.0890 -0.1160 -0.1928 15 16 -18 0.0
O9 -0.0485 -0.0984 -0.3255 -0.0485 -0.0984 -0.3255 3 11 22 0.0
H10 0.0021 0.3308 0.1626 0.0021 0.3308 0.1626 9 -34 13 0.0
H11 0.1270 0.2326 0.2299 0.1270 0.2326 0.2299 7 -11 -10 0.0
H12 0.1852 0.0148 0.1092 0.1641 0.0127 0.1140 -3688 -373 819 41.3
H13 0.0502 -0.0240 0.2431 0.0502 -0.0240 0.2431 179 10 -35 0.0
H14 -0.1101 -0.1153 0.0693 -0.1101 -0.1153 0.0693 -20 32 28 0.0
H15 0.0430 -0.2028 0.0721 0.0430 -0.2028 0.0721 -20 14 1 0.0
H16 -0.1757 -0.0536 -0.1683 -0.1757 -0.0536 -0.1683 -3 -2 0 0.0
H17 -0.1172 -0.2202 -0.1751 -0.1172 -0.2202 -0.1751 -9 -19 2 0.0
H18 0.0370 -0.0536 -0.3205 0.0370 -0.0536 -0.3205 -14 -10 1 0.0

Sum of the work: 41.3 kJ/mol. Energy above the relaxed shape: 50.5 kJ/mol

## CC(=O)Cc1ccc(C(F)(F)F)s1

atom x y z x0 y0 z0 Fx Fy Fz work
C1 0.1686 0.2201 0.1084 0.1689 0.2225 0.1071 614 2094 -1371 3.5
C2 0.0222 0.2403 0.0986 0.0204 0.2436 0.0962 -782 1084 -791 3.4
O3 -0.0238 0.3434 0.0519 -0.0285 0.3446 0.0510 0 -601 379 -0.5
C4 -0.0697 0.1266 0.1408 -0.0682 0.1288 0.1430 441 581 2310 3.5
C5 -0.0667 0.0193 0.0420 -0.0657 0.0188 0.0409 -169 -122 -1734 0.9
C6 -0.0987 0.0281 -0.0932 -0.1019 0.0268 -0.0908 -499 388 818 1.5
C7 -0.0837 -0.0939 -0.1601 -0.0832 -0.0955 -0.1603 393 -859 -223 0.8
C8 -0.0319 -0.1939 -0.0795 -0.0328 -0.1935 -0.0797 -422 1003 -153 0.4
C9 0.0012 -0.3334 -0.1184 -0.0003 -0.3333 -0.1190 -851 916 84 0.7
F10 -0.0654 -0.4220 -0.0477 -0.0677 -0.4231 -0.0461 -593 -770 875 1.8
F11 -0.0283 -0.3553 -0.2439 -0.0303 -0.3548 -0.2472 -489 -21 -1483 2.9
F12 0.1275 -0.3592 -0.1047 0.1298 -0.3611 -0.1028 2012 -369 474 3.1
S13 -0.0090 -0.1344 0.0793 -0.0078 -0.1379 0.0807 308 -866 359 2.0
H14 0.1943 0.1285 0.0618 0.1968 0.1264 0.0638 441 -952 -320 1.2
H15 0.2220 0.3075 0.0555 0.2215 0.3031 0.0571 -839 -1395 837 3.9
H16 0.1962 0.2191 0.2104 0.1970 0.2202 0.2124 458 -159 1095 1.2
H17 -0.0328 0.0900 0.2425 -0.0327 0.0915 0.2392 -467 274 -1196 2.2
H18 -0.1699 0.1677 0.1568 -0.1693 0.1671 0.1553 155 -93 -186 0.2
H19 -0.1416 0.1171 -0.1385 -0.1401 0.1173 -0.1357 216 -139 135 0.3
H20 -0.1086 -0.1099 -0.2642 -0.1056 -0.1111 -0.2647 73 5 91 0.1

Sum of the work: 33.2 kJ/mol. Energy above the relaxed shape: 33.1 kJ/mol